**Conformers, computed (isolated molecules, atoms numbered as in the SMILES, hydrogens last, machine-learned potential, ±0.4 kJ/mol)**

NN(c1ccc(N[C@H](C(/C=N\O)=N/O)c2ccccc2)[nH]1)C(F)F:

conformer: shape | relative energy (kJ/mol)
1: H25-N1-N2-C3 159°; N1-N2-C3-C4 103°; C5-C6-N7-C8 -4°; C6-N7-C8-C9 -165°; N7-C8-C9-C10 -54°; hydrogen bond N7-H···O12 2.27 Å | 0.00
2: H25-N1-N2-C3 153°; N1-N2-C3-C4 137°; C5-C6-N7-C8 103°; C6-N7-C8-C9 -57°; N7-C8-C9-C10 -42°; hydrogen bond N7-H···O12 2.17 Å | 11.48
3: H25-N1-N2-C3 -99°; N1-N2-C3-C4 -43°; C5-C6-N7-C8 -149°; C6-N7-C8-C9 -85°; N7-C8-C9-C10 163°; hydrogen bond N21-H···O12 2.05 Å | 15.08

NN(c1ccc(N[C@H](C(/C=N\O)=N\O)c2ccccc2)[nH]1)C(F)F:

1: H25-N1-N2-C3 -167°; N1-N2-C3-C4 -107°; C5-C6-N7-C8 -154°; C6-N7-C8-C9 -82°; N7-C8-C9-C10 -14°; hydrogen bond N21-H···O12 1.92 Å | 0.00
2: H25-N1-N2-C3 -159°; N1-N2-C3-C4 -115°; C5-C6-N7-C8 -9°; C6-N7-C8-C9 -66°; N7-C8-C9-C10 125°; hydrogen bond N7-H···O14 2.13 Å | 0.19
3: H25-N1-N2-C3 -158°; N1-N2-C3-C4 -121°; C5-C6-N7-C8 -2°; C6-N7-C8-C9 -168°; N7-C8-C9-C10 -42°; hydrogen bond N7-H···O12 2.18 Å | 3.97
4: H25-N1-N2-C3 -81°; N1-N2-C3-C4 -81°; C5-C6-N7-C8 -115°; C6-N7-C8-C9 -91°; N7-C8-C9-C10 -26°; hydrogen bond N21-H···O12 2.01 Å | 10.67
5: H25-N1-N2-C3 -81°; N1-N2-C3-C4 146°; C5-C6-N7-C8 103°; C6-N7-C8-C9 -168°; N7-C8-C9-C10 -32°; hydrogen bond O12-H···N13 1.75 Å | 13.75

NN(c1ccc2c(S)cc3c(c2c1)CCCO3)C(F)F:

1: H21-N1-N2-C3 94°; N1-N2-C3-C4 -146°; C6-C7-S8-H25 178°; N1-N2-C18-F19 64° | 0.00
2: H21-N1-N2-C3 -146°; N1-N2-C3-C4 -146°; C6-C7-S8-H25 56°; N1-N2-C18-F19 -53° | 1.85
3: H21-N1-N2-C3 -40°; N1-N2-C3-C4 -38°; C6-C7-S8-H25 -180°; N1-N2-C18-F19 -85° | 2.51
4: H21-N1-N2-C3 -74°; N1-N2-C3-C4 -167°; C6-C7-S8-H25 52°; N1-N2-C18-F19 99° | 2.89
5: H21-N1-N2-C3 86°; N1-N2-C3-C4 -53°; C6-C7-S8-H25 -55°; N1-N2-C18-F19 -63° | 6.90

NN(c1ccc2nncc(B(O)O)c2c1)C(F)F:

1: H19-N1-N2-C3 148°; N1-N2-C3-C4 -43°; C9-C10-B11-O12 -24°; C10-B11-O12-H24 -5°; C10-B11-O13-H25 -179° | 0.00
2: H19-N1-N2-C3 148°; N1-N2-C3-C4 -45°; C9-C10-B11-O12 7°; C10-B11-O12-H24 -179°; C10-B11-O13-H25 -180° | 7.89
3: H19-N1-N2-C3 -46°; N1-N2-C3-C4 169°; C9-C10-B11-O12 -2°; C10-B11-O12-H24 180°; C10-B11-O13-H25 180° | 12.45
4: H19-N1-N2-C3 -35°; N1-N2-C3-C4 -50°; C9-C10-B11-O12 -174°; C10-B11-O12-H24 -180°; C10-B11-O13-H25 -179° | 18.97
5: H19-N1-N2-C3 39°; N1-N2-C3-C4 -155°; C9-C10-B11-O12 176°; C10-B11-O12-H24 -180°; C10-B11-O13-H25 179° | 21.30

NN(c1cnccn1)C(F)(F)F:

1: H13-N1-N2-C3 -30°; N1-N2-C3-C4 160°; N1-N2-C9-F10 38° | 0.00
2: H13-N1-N2-C3 148°; N1-N2-C3-C4 -37°; N1-N2-C9-F10 -74° | 1.12
3: H13-N1-N2-C3 -88°; N1-N2-C3-C4 39°; N1-N2-C9-F10 -163° | 11.65

NN(c1nnno1)[C@](N)(S)B(O)O:

1: H14-N1-N2-C3 23°; N1-N2-C3-N4 11°; N1-N2-C8-N9 -160°; N2-C8-N9-H16 64°; N2-C8-S10-H18 -47° | 0.00
2: H14-N1-N2-C3 110°; N1-N2-C3-N4 -19°; N1-N2-C8-N9 -84°; N2-C8-N9-H16 52°; N2-C8-S10-H18 -57°; hydrogen bond N1-H···N4 2.19 Å; hydrogen bond O12-H···N9 2.26 Å | 7.53
3: H14-N1-N2-C3 111°; N1-N2-C3-N4 -16°; N1-N2-C8-N9 -78°; N2-C8-N9-H16 47°; N2-C8-S10-H18 -159°; hydrogen bond N1-H···N4 2.18 Å; hydrogen bond O13-H···N9 2.21 Å | 11.86
4: H14-N1-N2-C3 -63°; N1-N2-C3-N4 16°; N1-N2-C8-N9 -162°; N2-C8-N9-H16 55°; N2-C8-S10-H18 71° | 18.27
5: H14-N1-N2-C3 -76°; N1-N2-C3-N4 -156°; N1-N2-C8-N9 -146°; N2-C8-N9-H16 -156°; N2-C8-S10-H18 61° | 19.89